**Enthalpies of isomers, calculated (isolated molecules, 298.15 K)**

C7H17BN2O4 (±0.2 kcal/mol)

isomer: ΔH relative to the lowest isomer listed (kcal/mol)
CCO[C@H]1C[C@@](N)(CO)[C@H](B(O)O)N1: 2.5
CCO[C@H]1C[C@](N)(CO)[C@@H](B(O)O)N1: 0.9
CCO[C@H]1C[C@@](N)(CO)[C@@H](B(O)O)N1: 0.5
CCO[C@H]1C[C@](N)(CO)[C@H](B(O)O)N1: 0.0

C10H6N4S2 (±0.3 kcal/mol)

N#Cc1cc(/C=N\c2nncs2)ccc1S: 6.6
N#Cc1cc(/C=N/c2nncs2)ccc1S: 0.0

C6H13BN2O2 (±0.5 kcal/mol)

C=C[C@H](N/C=C\CN)B(O)O: 46.5
N[C@]12CC[C@H]1[C@@H](B(O)O)NC2: 32.5
CC(C)[C@](N)(C#N)CB(O)O: 13.1
OB(O)N1CC[C@H]2CCN[C@H]21: 0.0